# Bonds broken and formed (calculated, isolated molecules, 298.15 K, bond dissociation enthalpies in kcal/mol, machine-learned potential, ±0.4 kcal/mol)

N#CCC#[N+][O-] + CCl (chloromethane) → CCC#N + [O-][N+]#CCl; broken C-C in N#CCC#[N+][O-] 81.7, C-Cl in CCl (chloromethane) 83.6; formed C-C in CCC#N 83.7, C-Cl in [O-][N+]#CCl 74.7; ΔH 165.3 - 158.4 = 6.9 kcal/mol

NC#[N+][O-] + O (water) → [O-][N+]#CO + N (ammonia); broken C-N in NC#[N+][O-] 87.0, O-H in O (water) 118.6; formed C-O in [O-][N+]#CO 86.2, N-H in N (ammonia) 107.2; ΔH 205.6 - 193.4 = 12.2 kcal/mol